## Reaction enthalpies from bond strengths, computed (isolated molecules, 298.15 K, bond dissociation enthalpies in kJ/mol, ±2 kJ/mol)

CC(C)(C)C1CCCCC1N + C → CN + CC(C)(C)C1CCCCC1; broken N-C in CC(C)(C)C1CCCCC1N 347, C-H in C 438; formed N-C in CN 352, C-H in CC(C)(C)C1CCCCC1 411; ΔH 785 - 763 = 22 kJ/mol

CC(=O)C=CCS(C)(=O)=O + N → CS(=O)(=O)CC=CC(=O)CN + [H][H]; broken C-H in CC(=O)C=CCS(C)(=O)=O 401, N-H in N 449; formed C-N in CS(=O)(=O)CC=CC(=O)CN 335, H-H in [H][H] 435; ΔH 850 - 770 = 80 kJ/mol